## Calculated binding of pairs of molecules (gas phase, best geometry found, against the relaxed molecules far apart, ±0.004 eV)

pair: energy gained on contact (eV) | closest contact
COCF with c1ccsc1: 0.132 | H···C 2.82 Å
CBOC(C)=O with CC#N: 0.265 | O···H 2.39 Å

18
COCF and c1ccsc1, energy gained on contact 0.132 eV
C -0.4107 -2.6439 0.6135
O -1.6063 -1.9040 0.8155
C -1.3772 -0.5761 1.0499
F -0.7871 -0.3881 2.2932
H -0.7073 -3.6378 0.2958
H 0.2005 -2.1770 -0.1622
H 0.1642 -2.7109 1.5360
H -2.3401 -0.0742 1.0666
H -0.6933 -0.1390 0.3198
C 1.0640 2.0369 -0.0089
C 0.0988 2.2316 -1.0356
C 0.2111 1.3096 -2.0379
S 1.4889 0.2110 -1.7408
C 1.8844 0.9743 -0.2613
H 1.1416 2.6495 0.8753
H -0.6412 3.0166 -1.0307
H -0.3820 1.2222 -2.9321
H 2.6918 0.5993 0.3439

19
CBOC(C)=O and CC#N, energy gained on contact 0.265 eV
C 0.6808 -2.1723 1.6471
B 0.7700 -0.8319 0.8663
O -0.0100 0.2227 1.3138
C -0.0790 1.4131 0.6607
C -0.6182 2.4855 1.5548
O 0.2266 1.5614 -0.4911
H -0.2128 -2.2498 2.2625
H 1.5551 -2.2555 2.3005
H 0.7223 -3.0209 0.9659
H 1.5648 -0.6198 0.0072
H 0.0229 2.5853 2.4285
H -0.6733 3.4235 1.0151
H -1.6049 2.1924 1.9077
C -0.2436 -0.1783 -3.1268
C -0.6833 -0.9949 -2.0039
N -1.0170 -1.6359 -1.1018
H -1.0827 0.0251 -3.7865
H 0.1546 0.7546 -2.7376
H 0.5278 -0.7045 -3.6824